Conformers (computed, gas phase, atoms numbered as in the SMILES, hydrogens last, from a machine-learned potential, ±0.1 kcal/mol)

**NC(=O)N1C[C@H]1c1ccc(N)cc1**

{"conformer": "1", "shape": "H14-N1-C2-O3 -13°; N1-C2-N4-C5 152°; C5-C6-C7-C8 44°; C9-C10-N11-H21 -157°", "delta_e_kcal_per_mol": 0.00}
{"conformer": "2", "shape": "H14-N1-C2-O3 -162°; N1-C2-N4-C5 153°; C5-C6-C7-C8 -131°; C9-C10-N11-H21 -155°", "delta_e_kcal_per_mol": 0.03}
{"conformer": "3", "shape": "H14-N1-C2-O3 168°; N1-C2-N4-C5 -153°; C5-C6-C7-C8 -166°; C9-C10-N11-H21 157°", "delta_e_kcal_per_mol": 1.25}
{"conformer": "4", "shape": "H14-N1-C2-O3 -159°; N1-C2-N4-C5 49°; C5-C6-C7-C8 150°; C9-C10-N11-H21 -27°", "delta_e_kcal_per_mol": 4.55}

**C=CCC(=O)O[C@H](C)CC#N**

{"conformer": "1", "shape": "C1-C2-C3-C4 -127°; C2-C3-C4-O5 -12°; C3-C4-O6-C7 179°; C4-O6-C7-C8 -160°; O6-C7-C9-C10 60°", "delta_e_kcal_per_mol": 0.00}
{"conformer": "2", "shape": "C1-C2-C3-C4 -128°; C2-C3-C4-O5 -14°; C3-C4-O6-C7 177°; C4-O6-C7-C8 -158°; O6-C7-C9-C10 -180°", "delta_e_kcal_per_mol": 0.25}
{"conformer": "3", "shape": "C1-C2-C3-C4 -112°; C2-C3-C4-O5 -76°; C3-C4-O6-C7 -174°; C4-O6-C7-C8 -160°; O6-C7-C9-C10 61°", "delta_e_kcal_per_mol": 0.26}
{"conformer": "4", "shape": "C1-C2-C3-C4 128°; C2-C3-C4-O5 13°; C3-C4-O6-C7 180°; C4-O6-C7-C8 -160°; O6-C7-C9-C10 179°", "delta_e_kcal_per_mol": 0.33}
{"conformer": "5", "shape": "C1-C2-C3-C4 114°; C2-C3-C4-O5 -117°; C3-C4-O6-C7 -179°; C4-O6-C7-C8 -160°; O6-C7-C9-C10 179°", "delta_e_kcal_per_mol": 0.37}

**Fc1ccc(Nc2cnccn2)s1**

{"conformer": "1", "shape": "C4-C5-N6-C7 -106°; C5-N6-C7-C8 20°", "delta_e_kcal_per_mol": 0.00}
{"conformer": "2", "shape": "C4-C5-N6-C7 179°; C5-N6-C7-C8 -179°", "delta_e_kcal_per_mol": 0.61}
{"conformer": "3", "shape": "C4-C5-N6-C7 0°; C5-N6-C7-C8 179°", "delta_e_kcal_per_mol": 2.31}

19
Fc1ccc(Nc2cnccn2)s1 conformer 1, 0.00 kcal/mol
F -1.48 -4.07 1.76
C -0.67 -3.04 1.53
C 0.10 -2.41 2.45
C 0.83 -1.34 1.84
C 0.60 -1.21 0.51
N 1.15 -0.26 -0.36
C 0.42 0.81 -0.85
C -0.75 1.26 -0.22
N -1.42 2.31 -0.68
C -0.92 2.92 -1.76
C 0.23 2.46 -2.38
N 0.91 1.41 -1.93
S -0.55 -2.40 -0.06
H 0.14 -2.68 3.49
H 1.51 -0.69 2.37
H 1.88 -0.56 -0.99
H -1.14 0.76 0.66
H -1.46 3.77 -2.14
H 0.62 2.95 -3.26

19
Fc1ccc(Nc2cnccn2)s1 conformer 2, 0.61 kcal/mol
F 3.82 -2.39 0.83
C 2.94 -1.76 0.06
C 2.99 -1.62 -1.29
C 1.86 -0.88 -1.76
C 1.02 -0.50 -0.75
N -0.15 0.23 -0.95
C -1.05 0.63 0.00
C -2.20 1.36 -0.38
N -3.08 1.77 0.51
C -2.84 1.45 1.80
C -1.72 0.74 2.16
N -0.81 0.32 1.27
S 1.56 -1.03 0.81
H 3.78 -2.01 -1.91
H 1.69 -0.64 -2.80
H -0.35 0.47 -1.90
H -2.38 1.61 -1.42
H -3.56 1.78 2.53
H -1.53 0.48 3.19

19
Fc1ccc(Nc2cnccn2)s1 conformer 3, 2.31 kcal/mol
F -3.04 1.94 3.69
C -2.32 1.36 2.74
C -2.51 0.15 2.17
C -1.52 -0.14 1.18
C -0.62 0.87 1.04
N 0.49 1.01 0.21
C 0.96 0.12 -0.72
C 2.10 0.47 -1.48
N 2.61 -0.33 -2.39
C 1.99 -1.51 -2.56
C 0.88 -1.86 -1.82
N 0.35 -1.05 -0.89
S -0.94 2.20 2.12
H -3.32 -0.51 2.44
H -1.48 -1.04 0.60
H 1.00 1.88 0.27
H 2.59 1.43 -1.33
H 2.40 -2.18 -3.30
H 0.39 -2.81 -1.97